Calculated geometry and vibrations (isolated molecules, Å, at the energy minimum)

**CS(=O)(=O)[C@@H]1NC(=O)[C@H]1F, C4H6FNO3S**

Frequencies (harmonic, cm-1): 44, 58, 130, 190, 205, 222, 279, 299, 312, 366, 453, 495, 527, 554, 703, 719, 784, 822, 931, 968, 987, 1016, 1054, 1131, 1182, 1189, 1221, 1245, 1319, 1355, 1358, 1386, 1398, 1460, 1462, 1891, 3060, 3087, 3127, 3166, 3175, 3626
Zero-point energy: 3.035 eV
Entropy at 298.15 K (vibrations below 60 cm^-1 counted as 60): 414.8 J/(mol K)
Rotational constants (GHz): 2.107, 0.838, 0.715

16
C4H6FNO3S
N -0.5866 -0.6637 -1.6553
O -2.2990 -0.0673 0.8310
C -0.2850 1.0655 2.0436
H -0.6621 2.0276 1.7086
F 2.1383 0.7594 -1.2711
C 0.6775 -1.0965 -1.9892
H -0.3546 1.3061 -0.8052
H 0.8016 1.0414 2.0580
O -0.3058 -1.4507 1.3737
H -1.5075 -0.9470 -1.9481
H 1.7253 -0.7888 -0.0475
H -0.6794 0.8272 3.0288
C 1.2845 -0.2210 -0.8636
O 1.1000 -1.8400 -2.8210
C -0.1682 0.2492 -0.6141
S -0.8790 -0.2014 0.9714

**CO[C@@H]1CN(c2ccccc2)CCO1, C11H15NO2**

Frequencies (harmonic, cm-1): 49, 65, 102, 118, 143, 182, 236, 267, 283, 305, 362, 372, 416, 472, 505, 530, 559, 577, 625, 646, 708, 766, 784, 839, 880, 904, 929, 971, 981, 998, 1002, 1016, 1051, 1059, 1088, 1108, 1114, 1132, 1148, 1173, 1187, 1192, 1206, 1214, 1248, 1254, 1262, 1305, 1321, 1339, 1365, 1371, 1388, 1399, 1420, 1443, 1484, 1488, 1490, 1497, 1499, 1503, 1522, 1537, 1629, 1652, 2941, 2971, 2977, 3006, 3018, 3102, 3110, 3118, 3121, 3153, 3179, 3186, 3197, 3208, 3216
Zero-point energy: 6.768 eV
Entropy at 298.15 K (vibrations below 60 cm^-1 counted as 60): 460.0 J/(mol K)
Rotational constants (GHz): 1.809, 0.352, 0.306

29
C11H15NO2
H 1.6268 4.0921 1.1177
H -1.3808 0.8963 -0.6000
H -0.0710 -2.7949 -0.5257
H -1.1665 0.6321 1.1475
H 4.0255 3.4741 1.1474
C 3.6390 1.4268 0.6048
H 0.3309 -0.2263 -2.1226
C 2.6764 0.4786 0.3001
H 1.5924 -1.2103 -1.3603
H -3.8254 -2.4239 1.0721
O -1.7072 -1.7078 -1.1662
H -4.1293 -2.3094 -0.6775
H -0.2812 -2.5962 -2.2816
C 1.9304 3.0794 0.8910
H -5.0895 -1.3344 0.4598
C -1.8913 -1.0531 0.0734
C -1.0292 0.1882 0.1633
C 3.2737 2.7376 0.9043
H 2.9740 -0.5431 0.1098
C 1.3168 0.8186 0.2756
C -0.3526 -2.0938 -1.3197
C 0.9565 2.1347 0.5737
H 4.6803 1.1368 0.6264
O -3.2087 -0.6588 0.1802
H -1.6246 -1.7585 0.8774
C -4.1084 -1.7521 0.2574
H -0.0790 2.4378 0.5540
C 0.5581 -0.8867 -1.2741
N 0.3640 -0.1838 -0.0082

**CCN(C)[C@@]12C[C@@](Cl)(S(C)(=O)=O)CN[C@@H]1CN[C@H](P(C)C)O2, C13H27ClN3O3PS**

Frequencies (harmonic, cm-1): 39, 48, 61, 71, 84, 94, 106, 114, 122, 157, 178, 184, 189, 191, 202, 208, 217, 223, 235, 246, 258, 271, 283, 299, 312, 324, 326, 355, 360, 374, 388, 399, 405, 464, 471, 491, 507, 513, 554, 562, 618, 631, 677, 685, 717, 731, 741, 769, 816, 821, 826, 835, 849, 869, 897, 911, 929, 938, 968, 972, 976, 980, 996, 1004, 1015, 1036, 1053, 1064, 1092, 1100, 1127, 1155, 1161, 1165, 1170, 1191, 1200, 1217, 1239, 1250, 1280, 1289, 1311, 1318, 1324, 1324, 1329, 1337, 1350, 1361, 1366, 1370, 1379, 1388, 1407, 1420, 1434, 1456, 1462, 1463, 1464, 1469, 1474, 1477, 1482, 1487, 1491, 1502, 1506, 1506, 1518, 1525, 1533, 1542, 2931, 2988, 3007, 3010, 3033, 3035, 3049, 3055, 3067, 3078, 3084, 3095, 3108, 3109, 3113, 3118, 3122, 3126, 3131, 3132, 3138, 3140, 3164, 3166, 3202, 3532, 3536
Zero-point energy: 11.276 eV
Entropy at 298.15 K (vibrations below 60 cm^-1 counted as 60): 683.5 J/(mol K)
Rotational constants (GHz): 0.391, 0.163, 0.145

49
C13H27ClN3O3PS
O 1.5088 -3.0614 -0.3048
H -0.4741 -0.1341 2.3232
H -1.0176 -3.6346 0.3749
H -2.5452 -3.6273 -0.5208
C 0.4451 1.5733 -2.1541
H -2.1966 1.1011 -1.0970
H 0.6662 1.5202 -3.2196
Cl 4.0300 -0.0120 0.7036
H -1.8866 4.9998 1.3617
H -0.9929 -1.8095 2.3084
C 1.3882 0.3573 0.5628
H -4.0223 1.5790 0.8890
S 2.2390 -2.3142 0.6845
H -0.7165 4.7856 0.0708
H -2.1136 -0.5144 1.8207
O 1.7760 -2.2396 2.0372
H 4.3398 -2.8775 -0.2623
C -1.5250 1.9072 -0.7822
C -1.9306 -3.0724 0.1869
C 2.4623 -0.5975 0.0518
H 4.4516 -2.6072 1.5081
H 1.7516 1.3641 0.3599
C -1.5878 -1.7131 -0.4034
C -1.3639 4.2517 0.7661
C 2.5240 -0.5851 -1.4789
H 3.2016 -1.3572 -1.8419
H -2.6014 1.9190 1.9025
N -0.6070 -1.0034 0.4110
H 1.2996 0.2555 1.6414
H -0.7574 3.6246 1.4175
C -1.0735 -0.8602 1.7853
H 3.6659 -4.0830 0.8630
H -1.1708 -1.8898 -1.3919
C 3.8614 -3.0248 0.7021
H -3.9696 3.0571 1.8452
H 0.9273 -1.7180 -1.9192
H -0.5274 3.3397 -1.8257
C 0.0187 0.1902 -0.1111
H -2.4907 -2.9886 1.1155
C 0.2028 0.1586 -1.6463
C -3.3640 2.3626 1.2641
H -0.7246 -0.1606 -2.1162
H 2.9441 0.3787 -1.7706
N -0.7720 2.3648 -1.9307
O -0.6799 1.4065 0.2513
N 1.2294 -0.7686 -2.0993
H -2.5125 -1.1285 -0.5330
H 1.3097 2.0185 -1.6522
P -2.6196 3.2673 -0.1470

**CCN(C)[C@@]12C[C@@](Cl)(S(C)(=O)=O)CN[C@H]1CN[C@@H](P(C)C)O2, C13H27ClN3O3PS**

Frequencies (harmonic, cm-1): 32, 47, 50, 60, 72, 83, 88, 97, 138, 158, 172, 173, 180, 182, 192, 200, 209, 219, 225, 243, 250, 270, 282, 296, 300, 318, 327, 334, 348, 357, 387, 399, 432, 448, 471, 506, 515, 529, 544, 559, 598, 643, 665, 693, 698, 734, 768, 788, 808, 816, 828, 835, 848, 873, 884, 920, 926, 939, 961, 969, 973, 976, 997, 1007, 1022, 1033, 1052, 1090, 1096, 1115, 1126, 1139, 1166, 1174, 1183, 1186, 1198, 1217, 1245, 1254, 1266, 1276, 1303, 1314, 1326, 1330, 1350, 1354, 1358, 1361, 1378, 1381, 1395, 1400, 1406, 1421, 1424, 1458, 1462, 1464, 1465, 1468, 1470, 1475, 1481, 1496, 1499, 1502, 1503, 1509, 1510, 1521, 1535, 1536, 2948, 2954, 2989, 3016, 3027, 3029, 3033, 3041, 3058, 3065, 3069, 3093, 3110, 3111, 3114, 3115, 3116, 3120, 3129, 3139, 3139, 3139, 3144, 3168, 3195, 3522, 3542
Zero-point energy: 11.261 eV
Entropy at 298.15 K (vibrations below 60 cm^-1 counted as 60): 694.0 J/(mol K)
Rotational constants (GHz): 0.392, 0.145, 0.137

49
C13H27ClN3O3PS
H 3.6316 -4.2281 0.7473
O 2.8156 -2.5869 -2.2466
H -3.3288 3.0906 2.6656
P -3.4003 1.2364 1.1108
C -3.9854 -0.4499 1.5356
C 3.8824 -3.8213 -0.2258
Cl 1.7096 -2.4449 1.7197
C 0.5178 -1.3718 -0.5237
H 4.2201 -4.6079 -0.8975
H -0.2538 -2.0833 -0.2433
H -1.0829 2.5226 0.2764
H 3.8332 -0.9749 0.4008
H -0.6334 -0.1520 -2.9473
H 0.8861 2.2934 2.3527
H -5.0746 -0.4544 1.5554
C 0.5655 2.0463 1.3378
H -4.8683 2.2272 2.7640
C -1.5881 0.9741 1.4042
C 1.8641 -1.8093 0.0526
H 2.8911 0.5220 1.6616
C -1.7486 1.6926 -2.9038
H -1.8375 -0.0414 -1.6599
H -1.4106 0.6161 2.4258
H 1.5742 0.4444 -2.4957
N 2.4320 0.5215 0.7616
C -1.0822 0.5214 -2.2025
H 1.9203 1.6496 -1.2301
C 0.9895 0.6175 1.0038
N -0.8891 2.2065 1.2187
H 0.7225 -0.0142 1.8564
H 1.0500 2.7432 0.6570
O -1.1921 -0.0994 0.5045
H -1.0283 2.3129 -3.4352
N -0.0711 0.9751 -1.2408
C 0.0831 0.0568 -0.1032
H 4.6343 -3.0408 -0.1595
H 0.9732 2.0938 -2.6482
H -3.4273 1.5530 3.5486
H -3.6514 -1.1497 0.7725
H -2.4730 1.3295 -3.6323
H -2.2739 2.3136 -2.1797
H 0.6215 -1.4028 -1.6107
C 1.1688 1.2985 -1.9324
H 2.9958 -0.4069 -1.0385
O 1.4244 -4.2040 -0.9772
H -3.6119 -0.7771 2.5072
C 2.8664 -0.6559 0.0148
S 2.4285 -3.1863 -1.0007
C -3.7889 2.1049 2.6794

**CCN(C)[C@@]12C[C@](Cl)(S(C)(=O)=O)CN[C@@H]1CN[C@H](P(C)C)O2, C13H27ClN3O3PS**

Frequencies (harmonic, cm-1): 27, 41, 49, 59, 72, 80, 107, 123, 130, 151, 171, 176, 186, 194, 200, 209, 214, 218, 230, 233, 257, 268, 288, 304, 314, 319, 326, 342, 364, 371, 388, 402, 421, 426, 473, 506, 516, 544, 573, 579, 588, 657, 680, 690, 720, 727, 767, 791, 812, 829, 835, 843, 859, 871, 900, 903, 910, 930, 950, 965, 968, 972, 991, 997, 1001, 1033, 1036, 1087, 1105, 1113, 1118, 1122, 1157, 1171, 1174, 1180, 1188, 1209, 1244, 1257, 1276, 1285, 1308, 1311, 1325, 1332, 1336, 1350, 1352, 1360, 1373, 1378, 1383, 1396, 1402, 1408, 1422, 1456, 1460, 1463, 1464, 1468, 1472, 1476, 1480, 1483, 1487, 1498, 1500, 1510, 1512, 1515, 1518, 1523, 2960, 2965, 3030, 3032, 3042, 3044, 3049, 3061, 3065, 3068, 3076, 3094, 3104, 3110, 3118, 3118, 3120, 3125, 3125, 3127, 3131, 3133, 3138, 3168, 3193, 3500, 3550
Zero-point energy: 11.265 eV
Entropy at 298.15 K (vibrations below 60 cm^-1 counted as 60): 687.9 J/(mol K)
Rotational constants (GHz): 0.316, 0.179, 0.159

49
C13H27ClN3O3PS
H -0.0763 -0.7295 5.7465
H 1.9146 -2.3985 0.3207
H 3.3751 0.0172 -2.3123
H -1.9593 2.7919 -0.3158
N -0.6168 -1.7674 -2.1452
C -0.9575 0.0324 2.1585
H 1.5253 1.7205 -0.8266
H 1.1702 -3.7268 -0.6059
N -0.4914 1.5750 -1.2936
H -2.8395 -1.5716 0.7350
O 0.1553 1.5136 4.0387
H -1.8400 -0.1737 -2.6868
C 2.0064 -3.0288 -0.5632
H -1.6932 -0.2883 5.1248
C 1.1374 2.9843 -2.5033
Cl -2.6020 0.5900 2.6065
C -1.8118 -0.9599 -1.9324
H 0.6058 -0.1968 -2.6406
H 0.6085 3.1700 -0.4196
C -0.5318 0.4691 -0.3381
H -0.0196 -1.6943 1.3783
C 0.7299 2.3778 -1.1717
H -1.4840 3.2744 -1.9454
H -2.5302 1.8875 -1.7318
C -0.7492 -0.7686 4.8924
C -1.6779 2.4146 -1.3094
H -0.7396 1.9581 1.2403
N -1.8796 -1.4774 0.4358
H -0.6543 -2.5460 -1.4958
H 4.3197 -1.2691 -1.5682
H 2.0512 3.5662 -2.3862
H 0.7393 1.0021 1.2821
C -1.0377 -1.3921 1.6155
C -1.8140 -0.3586 -0.5261
H -0.8835 -1.7974 4.5717
P 2.0902 -2.0338 -2.1075
H 1.3171 2.1993 -3.2364
S 0.0919 0.1421 3.6358
O 0.5815 -0.3830 -0.5878
C 0.5675 -0.9964 -1.8956
H 3.1195 -0.3859 -0.5980
C 3.3397 -0.7934 -1.5838
H -1.4393 -2.0735 2.3640
H -2.6908 -1.5918 -2.0579
H 0.3722 3.6486 -2.9024
C -0.3373 0.9561 1.1105
O 1.2955 -0.5647 3.3030
H 2.9192 -3.6193 -0.4873
H -2.6764 0.2958 -0.3857

**CO[C@@H](C=O)Cc1ccc(C)cc1, C11H14O2**

Frequencies (harmonic, cm-1): 25, 37, 47, 51, 58, 112, 166, 199, 225, 241, 303, 324, 380, 400, 413, 472, 497, 538, 584, 651, 721, 761, 820, 845, 852, 862, 932, 961, 983, 1004, 1041, 1042, 1065, 1087, 1093, 1131, 1165, 1186, 1198, 1203, 1232, 1245, 1260, 1283, 1327, 1345, 1352, 1373, 1400, 1418, 1445, 1482, 1486, 1497, 1502, 1503, 1514, 1557, 1625, 1666, 1782, 2921, 2999, 3013, 3038, 3048, 3061, 3103, 3105, 3127, 3148, 3161, 3169, 3179, 3190
Zero-point energy: 6.151 eV
Entropy at 298.15 K (vibrations below 60 cm^-1 counted as 60): 493.5 J/(mol K)
Rotational constants (GHz): 1.744, 0.387, 0.353

27
C11H14O2
C -0.6127 2.3378 -0.7809
H -3.5273 1.9230 -2.4361
O 3.4729 -1.1947 2.5263
H -2.9721 3.3467 -1.5530
C -1.5341 1.7514 -1.6472
C -1.3598 0.4087 -1.9793
H 1.1585 2.0850 0.3994
H -0.7926 -1.4868 2.7860
C 2.5954 -1.7913 1.9542
H -1.0811 -3.1103 2.1187
C 0.6249 0.2650 -0.6048
H 2.6316 0.1008 0.1316
H -0.7281 3.3788 -0.5064
O 0.3466 -2.0561 1.1536
C 0.4525 1.6067 -0.2688
C -0.2978 -0.3254 -1.4645
C 1.7531 -0.5299 -0.0096
H -0.1878 -1.3699 -1.7238
H -2.0665 -0.0699 -2.6453
C -0.3196 -2.3748 2.3587
H 1.0558 -0.3123 2.0190
H 2.6415 -2.8858 1.7970
H -2.3633 3.0187 -3.1704
C 1.3773 -1.1187 1.3494
C -2.6634 2.5528 -2.2309
H 2.0312 -1.3512 -0.6730
H 0.3651 -2.7984 3.1002